# Bond dissociation enthalpies, computed (gas phase, 298.15 K, ±0.5 kcal/mol)

## O=NOc1ccccn1

| bond | radicals formed | bond dissociation enthalpy (kcal/mol) |
| --- | --- | --- |
| N-O | [N]=O + [O]c1ccccn1 | 24.5 |
| C-O | [O]N=O + [c]1ccccn1 | 71.7 |
| C-H | O=NOc1ccc[c]n1 + [H] | 108.2 |
| C-H | O=NOc1c[c]ccn1 + [H] | 112.5 |
| C-H | O=NOc1cc[c]cn1 + [H] | 114.5 |
| C-H | O=NOc1[c]cccn1 + [H] | 114.7 |

## C=CCC(O)(Cl)C#N

| bond | radicals formed | bond dissociation enthalpy (kcal/mol) |
| --- | --- | --- |
| C-C | [CH2]C=C + N#C[C](O)Cl | 67.7 |
| C-Cl | C=CC[C](O)C#N + [Cl] | 70.3 |
| C-O | C=CC[C](Cl)C#N + [OH] | 86.2 |
| C-H | C=C[CH]C(O)(Cl)C#N + [H] | 89.9 |
| C-C | [CH]=C + [CH2]C(O)(Cl)C#N | 102.2 |
| C-C | C=CC[C](O)Cl + [C]#N | 108.8 |
| C-H | C=[C]CC(O)(Cl)C#N + [H] | 109.5 |
| O-H | C=CCC([O])(Cl)C#N + [H] | 109.8 |
| C-H | [CH]=CCC(O)(Cl)C#N + [H] | 112.1 |

## NCNCCl

| bond | radicals formed | bond dissociation enthalpy (kcal/mol) |
| --- | --- | --- |
| C-Cl | [CH2]NCN + [Cl] | 82.1 |
| C-N | [CH2]N + [NH]CCl | 82.6 |
| C-N | [NH2] + [CH2]NCCl | 82.9 |
| C-N | [NH]CN + [CH2]Cl | 85.8 |
| C-H | N[CH]NCCl + [H] | 93.1 |
| C-H | NCN[CH]Cl + [H] | 96.8 |
| N-H | NC[N]CCl + [H] | 99.5 |
| N-H | [NH]CNCCl + [H] | 101.2 |